Conformers, computed (gas phase, atoms numbered as in the SMILES, hydrogens last, ±0.004 eV):

CP(C)[C@H]1C[C@]1(O)S(N)(=O)=O:

conformer,shape,energy above the lowest (eV)
1,C1-P2-C4-C5 109°; C5-C6-O7-H21 -79°; C5-C6-S8-N9 -150°; C6-S8-N9-H22 -62°,0.000
2,C1-P2-C4-C5 95°; C5-C6-O7-H21 153°; C5-C6-S8-N9 79°; C6-S8-N9-H22 -121°,0.036
3,C1-P2-C4-C5 -131°; C5-C6-O7-H21 -83°; C5-C6-S8-N9 -150°; C6-S8-N9-H22 -62°,0.059

CP(C)[C@H]1C[C@@]1(O)S(N)(=O)=O:

conformer,shape,energy above the lowest (eV)
1,C1-P2-C4-C5 121°; C5-C6-O7-H21 90°; C5-C6-S8-N9 141°; C6-S8-N9-H22 -65°,0.000
2,C1-P2-C4-C5 79°; C5-C6-O7-H21 98°; C5-C6-S8-N9 132°; C6-S8-N9-H22 123°; hydrogen bond O7-H···O10 2.27 Å,0.103
3,C1-P2-C4-C5 91°; C5-C6-O7-H21 94°; C5-C6-S8-N9 13°; C6-S8-N9-H22 -130°,0.110
4,C1-P2-C4-C5 -147°; C5-C6-O7-H21 -156°; C5-C6-S8-N9 -77°; C6-S8-N9-H22 119°,0.145

O=C(N[C@H]1CC[C@H]2OCCC[C@H]2C1)N1CCCC1:

conformer,shape,energy above the lowest (eV)
1,O1-C2-N3-C4 -13°; C2-N3-C4-C5 163°; O1-C2-N14-C15 -170°; N3 on C4 equatorial; O8 on C7 axial; C11 on C12 equatorial; C6 on C7 equatorial; C13 on C12 axial,0.000
2,O1-C2-N3-C4 10°; C2-N3-C4-C5 156°; O1-C2-N14-C15 170°; N3 on C4 equatorial; O8 on C7 axial; C11 on C12 equatorial; C6 on C7 equatorial; C13 on C12 axial,0.021
3,O1-C2-N3-C4 135°; C2-N3-C4-C5 -166°; O1-C2-N14-C15 6°; N3 on C4 equatorial; O8 on C7 axial; C11 on C12 equatorial; C6 on C7 equatorial; C13 on C12 axial,0.200
4,O1-C2-N3-C4 131°; C2-N3-C4-C5 175°; O1-C2-N14-C15 6°; N3 on C4 equatorial; O8 on C7 axial; C11 on C12 equatorial; C6 on C7 equatorial; C13 on C12 axial,0.201
5,O1-C2-N3-C4 -14°; C2-N3-C4-C5 166°; O1-C2-N14-C15 -3°,0.267

O=C(N[C@H]1CC[C@@H]2OCCC[C@H]2C1)N1CCCC1:

conformer,shape,energy above the lowest (eV)
1,O1-C2-N3-C4 -15°; C2-N3-C4-C5 165°; O1-C2-N14-C15 -170°; N3 on C4 equatorial; O8 on C7 equatorial; C11 on C12 equatorial; C6 on C7 equatorial; C13 on C12 equatorial,0.000
2,O1-C2-N3-C4 13°; C2-N3-C4-C5 75°; O1-C2-N14-C15 4°; N3 on C4 equatorial; O8 on C7 equatorial; C11 on C12 equatorial; C6 on C7 equatorial; C13 on C12 equatorial,0.003
3,O1-C2-N3-C4 9°; C2-N3-C4-C5 -68°; O1-C2-N14-C15 167°; N3 on C4 equatorial; O8 on C7 equatorial; C11 on C12 equatorial; C6 on C7 equatorial; C13 on C12 equatorial,0.074
4,O1-C2-N3-C4 10°; C2-N3-C4-C5 -69°; O1-C2-N14-C15 169°; N3 on C4 equatorial; O8 on C7 equatorial; C11 on C12 equatorial; C6 on C7 equatorial; C13 on C12 equatorial,0.076
5,O1-C2-N3-C4 130°; C2-N3-C4-C5 178°; O1-C2-N14-C15 4°; N3 on C4 equatorial; O8 on C7 equatorial; C11 on C12 equatorial; C6 on C7 equatorial; C13 on C12 equatorial,0.129